## Vibrations (calculated, gas phase, harmonic)

### COC(=O)[C@@]1(/C=N\O)CCC[C@H](Cl)SCC1, C10H16ClNO3S

Frequencies (harmonic, cm-1): 42, 59, 66, 81, 98, 126, 158, 163, 178, 196, 207, 222, 244, 249, 310, 315, 328, 340, 356, 391, 410, 432, 472, 521, 569, 645, 646, 709, 712, 747, 765, 788, 854, 856, 885, 899, 922, 934, 946, 1002, 1014, 1050, 1067, 1095, 1115, 1129, 1163, 1185, 1200, 1214, 1227, 1241, 1255, 1276, 1290, 1304, 1330, 1345, 1349, 1362, 1375, 1388, 1396, 1410, 1467, 1477, 1480, 1486, 1496, 1497, 1508, 1512, 1703, 1797, 3034, 3035, 3058, 3065, 3066, 3073, 3084, 3087, 3094, 3100, 3118, 3135, 3148, 3168, 3179, 3842
Zero-point energy: 7.087 eV
Entropy at 298.15 K (vibrations below 60 cm^-1 counted as 60): 550.6 J/(mol K)
Rotational constants (GHz): 0.814, 0.260, 0.236

### CCc1ccc(S(=O)(=O)[C@@H]2CCNc3ccncc3S2)nn1, C14H16N4O2S2

Frequencies (harmonic, cm-1): 19, 23, 34, 44, 57, 84, 98, 143, 157, 167, 204, 212, 231, 257, 267, 294, 295, 301, 316, 337, 367, 388, 420, 429, 448, 466, 479, 527, 557, 580, 585, 595, 613, 646, 682, 708, 716, 752, 791, 795, 812, 824, 830, 851, 866, 911, 942, 942, 988, 989, 1008, 1053, 1057, 1069, 1075, 1086, 1087, 1103, 1113, 1134, 1153, 1177, 1202, 1205, 1208, 1214, 1246, 1253, 1278, 1286, 1309, 1326, 1339, 1356, 1377, 1379, 1387, 1404, 1413, 1427, 1450, 1483, 1491, 1497, 1506, 1509, 1515, 1527, 1594, 1609, 1614, 1628, 3042, 3052, 3059, 3060, 3090, 3107, 3108, 3119, 3126, 3133, 3160, 3170, 3187, 3195, 3222, 3627
Zero-point energy: 8.037 eV
Entropy at 298.15 K (vibrations below 60 cm^-1 counted as 60): 609.0 J/(mol K)
Rotational constants (GHz): 0.317, 0.213, 0.145

### C#C[C@@]1(C(=O)OCC)CCCO[C@@]1(O)C(F)F, C11H14F2O4

Frequencies (harmonic, cm-1): 32, 59, 74, 99, 110, 126, 138, 164, 169, 214, 223, 259, 274, 282, 331, 339, 353, 368, 419, 428, 444, 479, 511, 539, 569, 581, 596, 655, 659, 663, 748, 773, 800, 837, 862, 881, 887, 920, 974, 1004, 1021, 1065, 1075, 1098, 1119, 1126, 1131, 1156, 1165, 1192, 1207, 1254, 1273, 1279, 1313, 1331, 1342, 1364, 1382, 1392, 1406, 1413, 1429, 1431, 1450, 1484, 1492, 1496, 1504, 1515, 1516, 1749, 2177, 3052, 3053, 3058, 3063, 3093, 3101, 3115, 3130, 3134, 3136, 3138, 3160, 3461, 3627
Zero-point energy: 6.665 eV
Entropy at 298.15 K (vibrations below 60 cm^-1 counted as 60): 537.8 J/(mol K)
Rotational constants (GHz): 0.684, 0.404, 0.345

### C1CNCC[C@@H](NC[C@@H]2CCC[C@H]3CSC[C@H]23)C1, C15H28N2S

Frequencies (harmonic, cm-1): 13, 28, 46, 56, 97, 116, 135, 169, 176, 187, 231, 267, 281, 306, 320, 337, 357, 371, 407, 425, 456, 471, 514, 521, 534, 558, 567, 643, 728, 742, 756, 759, 778, 798, 837, 841, 856, 862, 885, 899, 908, 914, 958, 960, 982, 1002, 1021, 1033, 1034, 1063, 1064, 1066, 1073, 1093, 1094, 1111, 1122, 1132, 1143, 1156, 1176, 1182, 1196, 1207, 1212, 1219, 1238, 1250, 1265, 1272, 1273, 1278, 1287, 1316, 1326, 1331, 1342, 1349, 1352, 1360, 1369, 1371, 1373, 1380, 1391, 1392, 1394, 1404, 1405, 1427, 1432, 1477, 1482, 1486, 1490, 1491, 1494, 1496, 1497, 1500, 1503, 1509, 1514, 1525, 2927, 2944, 2978, 2989, 2999, 3008, 3012, 3020, 3023, 3028, 3032, 3033, 3040, 3049, 3055, 3068, 3069, 3070, 3072, 3077, 3079, 3081, 3091, 3106, 3115, 3122, 3486, 3538
Zero-point energy: 11.506 eV
Entropy at 298.15 K (vibrations below 60 cm^-1 counted as 60): 561.0 J/(mol K)
Rotational constants (GHz): 0.803, 0.154, 0.138

### Fc1ccc(-c2cccc(/C=C\[C@@H]3CO3)c2)cc1, C16H13FO

Frequencies (harmonic, cm-1): 30, 37, 56, 74, 76, 124, 166, 204, 222, 283, 303, 337, 342, 397, 424, 437, 446, 506, 511, 540, 567, 616, 645, 688, 698, 716, 732, 760, 815, 822, 830, 832, 854, 861, 908, 930, 947, 957, 964, 981, 988, 996, 1015, 1033, 1066, 1097, 1112, 1117, 1122, 1161, 1179, 1182, 1190, 1209, 1254, 1268, 1290, 1291, 1308, 1321, 1332, 1354, 1374, 1427, 1466, 1470, 1519, 1531, 1556, 1622, 1638, 1651, 1658, 1687, 3108, 3146, 3154, 3176, 3177, 3184, 3186, 3191, 3192, 3202, 3203, 3216, 3216
Zero-point energy: 6.662 eV
Entropy at 298.15 K (vibrations below 60 cm^-1 counted as 60): 516.5 J/(mol K)
Rotational constants (GHz): 0.618, 0.251, 0.184